## Conformers, calculated (gas phase, atoms numbered as in the SMILES, hydrogens last, ±0.004 eV)

### CO[C@@H]1C[C@]2(B(O)O)CN[C@@H](SCc3cc(C=O)ncn3)[C@@H]2N1

| conformer | shape | relative energy (eV) |
| --- | --- | --- |
| 1 | C1-O2-C3-C4 -81°; C4-C5-B6-O7 65°; C5-B6-O7-H30 3°; C5-B6-O8-H31 -180°; N10-C11-S12-C13 -167° | 0.000 |
| 2 | C1-O2-C3-C4 -81°; C4-C5-B6-O7 66°; C5-B6-O7-H30 171°; C5-B6-O8-H31 -179°; N10-C11-S12-C13 179°; hydrogen bond O7-H···O18 2.02 Å; hydrogen bond N10-H···O2 2.18 Å | 0.054 |
| 3 | C1-O2-C3-C4 -82°; C4-C5-B6-O7 -116°; C5-B6-O7-H30 -2°; C5-B6-O8-H31 4°; N10-C11-S12-C13 -59° | 0.056 |
| 4 | C1-O2-C3-C4 -180°; C4-C5-B6-O7 14°; C5-B6-O7-H30 177°; C5-B6-O8-H31 -178°; N10-C11-S12-C13 -63° | 0.069 |

### CO[C@@H]1C[C@@]2([C@H](C)c3nscc3Br)[C@H](CC[C@H]2C(=O)O)S1

| conformer | shape | relative energy (eV) |
| --- | --- | --- |
| 1 | C1-O2-C3-C4 -179°; C4-C5-C6-C7 -68°; C5-C6-C8-N9 78°; C16-C17-C18-O19 -15°; C17-C18-O20-H39 177° | 0.000 |
| 2 | C1-O2-C3-C4 -175°; C4-C5-C6-C7 177°; C5-C6-C8-N9 75°; C16-C17-C18-O19 9°; C17-C18-O20-H39 -179° | 0.105 |
| 3 | C1-O2-C3-C4 -175°; C4-C5-C6-C7 176°; C5-C6-C8-N9 75°; C16-C17-C18-O19 -178°; C17-C18-O20-H39 180° | 0.120 |
| 4 | C1-O2-C3-C4 -86°; C4-C5-C6-C7 -67°; C5-C6-C8-N9 78°; C16-C17-C18-O19 -15°; C17-C18-O20-H39 174° | 0.124 |
| 5 | C1-O2-C3-C4 -175°; C4-C5-C6-C7 -72°; C5-C6-C8-N9 61°; C16-C17-C18-O19 -162°; C17-C18-O20-H39 179° | 0.150 |

### CO[C@@H]1C[C@]2([C@@H](C)c3nscc3Br)[C@@H](CC[C@H]2C(=O)O)S1

| conformer | shape | relative energy (eV) |
| --- | --- | --- |
| 1 | C1-O2-C3-C4 -173°; C4-C5-C6-C7 -50°; C5-C6-C8-N9 -52°; C16-C17-C18-O19 20°; C17-C18-O20-H39 -178° | 0.000 |
| 2 | C1-O2-C3-C4 -175°; C4-C5-C6-C7 -49°; C5-C6-C8-N9 -31°; C16-C17-C18-O19 64°; C17-C18-O20-H39 176° | 0.023 |
| 3 | C1-O2-C3-C4 -173°; C4-C5-C6-C7 175°; C5-C6-C8-N9 -77°; C16-C17-C18-O19 164°; C17-C18-O20-H39 -176° | 0.041 |
| 4 | C1-O2-C3-C4 52°; C4-C5-C6-C7 178°; C5-C6-C8-N9 -80°; C16-C17-C18-O19 7°; C17-C18-O20-H39 180° | 0.089 |
| 5 | C1-O2-C3-C4 -75°; C4-C5-C6-C7 -50°; C5-C6-C8-N9 -53°; C16-C17-C18-O19 19°; C17-C18-O20-H39 -178° | 0.108 |

### CO[C@@H]1C[C@]2(C(F)(F)F)CCCC[C@@]2(OC)CS1

| conformer | shape | relative energy (eV) |
| --- | --- | --- |
| 1 | C1-O2-C3-C4 -167°; C4-C5-C6-F7 61°; C13-C14-O15-C16 68°; O2 on C3 equatorial; C6 on C5 axial; C10 on C5 equatorial; C13 on C14 equatorial; O15 on C14 axial; C4 on C5 equatorial; C6 on C5 axial; O15 on C14 axial; C17 on C14 equatorial | 0.000 |
| 2 | C1-O2-C3-C4 54°; C4-C5-C6-F7 59°; C13-C14-O15-C16 68°; O2 on C3 equatorial; C6 on C5 axial; C10 on C5 equatorial; C13 on C14 equatorial; O15 on C14 axial; C4 on C5 equatorial; C6 on C5 axial; O15 on C14 axial; C17 on C14 equatorial | 0.066 |
| 3 | C1-O2-C3-C4 -94°; C4-C5-C6-F7 -57°; C13-C14-O15-C16 68°; O2 on C3 equatorial; C6 on C5 axial; C10 on C5 equatorial; C13 on C14 equatorial; O15 on C14 axial; C4 on C5 equatorial; C6 on C5 axial; O15 on C14 axial; C17 on C14 equatorial | 0.085 |

### CO[C@@H]1C[C@]2(C(F)(F)F)CCCC[C@]2(OC)CS1

| conformer | shape | relative energy (eV) |
| --- | --- | --- |
| 1 | C1-O2-C3-C4 53°; C4-C5-C6-F7 -164°; C13-C14-O15-C16 -55°; O2 on C3 equatorial; C6 on C5 axial; C10 on C5 equatorial; C13 on C14 axial; O15 on C14 equatorial; C4 on C5 axial; C6 on C5 equatorial; O15 on C14 axial; C17 on C14 equatorial | 0.000 |
| 2 | C1-O2-C3-C4 -172°; C4-C5-C6-F7 46°; C13-C14-O15-C16 -58° | 0.016 |
| 3 | C1-O2-C3-C4 52°; C4-C5-C6-F7 169°; C13-C14-O15-C16 -59° | 0.082 |
| 4 | C1-O2-C3-C4 -92°; C4-C5-C6-F7 46°; C13-C14-O15-C16 -59° | 0.085 |
| 5 | C1-O2-C3-C4 -170°; C4-C5-C6-F7 -59°; C13-C14-O15-C16 -73° | 0.199 |

### CO[C@@H]1C[C@@]2(C(N)=O)OCS[C@H]2CS1

| conformer | shape | relative energy (eV) |
| --- | --- | --- |
| 1 | C1-O2-C3-C4 -168°; C4-C5-C6-N7 99°; C5-C6-N7-H21 -4° | 0.000 |
| 2 | C1-O2-C3-C4 -168°; C4-C5-C6-N7 -69°; C5-C6-N7-H21 172°; hydrogen bond N7-H···O2 1.90 Å | 0.038 |
| 3 | C1-O2-C3-C4 -168°; C4-C5-C6-N7 96°; C5-C6-N7-H21 0° | 0.052 |
| 4 | C1-O2-C3-C4 -171°; C4-C5-C6-N7 68°; C5-C6-N7-H21 17° | 0.088 |
| 5 | C1-O2-C3-C4 -166°; C4-C5-C6-N7 -72°; C5-C6-N7-H21 175° | 0.137 |